Calculated positions (bohr), relaxed positions (bohr), forces (hartree/bohr, ±0.00018) and work on the way back, half of force times distance (hartree), distorted molecules. Atoms in the order of the SMILES, hydrogens last

# CC(=O)O[C@H](CF)CCF

atom x y z x0 y0 z0 Fx Fy Fz work
C1 4.524 2.785 1.848 4.486 2.934 1.777 0.0357 0.0160 -0.0778 0.0033
C2 3.224 0.420 1.166 3.207 0.494 1.129 -0.0380 0.0648 -0.0099 0.0029
O3 3.985 -1.584 1.534 4.044 -1.586 1.512 0.0313 -0.0901 0.0125 0.0009
O4 0.926 0.902 0.073 0.944 0.921 0.035 0.0018 0.0326 0.0044 0.0002
C5 -0.592 -1.147 -0.610 -0.492 -1.288 -0.643 0.0524 -0.0724 0.0248 0.0073
C6 0.498 -2.377 -2.933 0.496 -2.409 -3.071 -0.0480 -0.0214 -0.0442 0.0034
F7 0.102 -0.795 -5.051 0.066 -0.771 -5.071 -0.0061 0.0033 0.0029 0.0001
C8 -3.287 -0.451 -0.889 -3.218 -0.440 -0.862 0.0196 0.0121 0.0296 0.0011
C9 -4.285 0.471 1.537 -4.281 0.480 1.616 0.0212 0.0196 0.0598 0.0025
F10 -4.139 -1.522 3.427 -4.242 -1.476 3.371 -0.0068 0.0224 -0.0246 0.0016
H11 3.375 3.921 2.940 3.327 3.985 3.111 -0.0171 0.0228 0.0314 0.0038
H12 6.497 2.481 2.409 6.322 2.545 2.596 -0.0141 -0.0009 0.0090 0.0020
H13 4.696 3.904 -0.060 4.687 4.082 0.084 -0.0039 -0.0180 0.0333 0.0008
H14 -0.214 -2.701 0.940 -0.275 -2.698 0.842 -0.0173 0.0269 -0.0254 0.0018
H15 -0.618 -4.190 -3.407 -0.493 -4.172 -3.472 0.0166 0.0253 0.0120 0.0009
H16 2.443 -2.775 -3.149 2.517 -2.759 -2.952 0.0215 -0.0048 0.0206 0.0028
H17 -3.402 1.035 -2.177 -3.351 1.070 -2.257 -0.0046 0.0258 -0.0266 0.0014
H18 -4.374 -1.960 -1.525 -4.352 -2.022 -1.540 -0.0160 -0.0288 -0.0127 0.0008
H19 -3.135 2.125 2.422 -3.160 2.023 2.387 -0.0161 -0.0307 -0.0201 0.0021
H20 -6.197 1.139 1.428 -6.235 1.087 1.407 -0.0120 -0.0046 0.0008 0.0003

Sum of the work: 0.0402 hartree. Energy above the relaxed shape: 0.0410 hartree

# CC(C)C[C@H](Cl)N=O

atom x y z x0 y0 z0 Fx Fy Fz work
C1 1.517 -2.196 -1.754 1.517 -2.196 -1.754 0.0000 0.0001 0.0002 0.0000
C2 1.045 0.554 -1.044 1.045 0.554 -1.044 -0.0014 0.0017 -0.0030 0.0000
C3 3.515 1.879 -0.389 3.515 1.879 -0.389 0.0001 0.0002 0.0003 0.0000
C4 -0.784 0.796 1.176 -0.784 0.796 1.176 -0.0452 0.0530 -0.0913 0.0000
C5 -3.369 -0.351 0.731 -3.369 -0.351 0.731 -0.0012 0.0018 -0.0016 0.0000
Cl6 -4.972 1.071 -1.841 -4.972 1.071 -1.841 -0.0002 -0.0004 0.0000 0.0000
N7 -4.942 0.207 3.024 -4.942 0.207 3.024 0.0002 -0.0007 0.0000 0.0000
O8 -5.252 -1.648 4.307 -5.252 -1.648 4.307 0.0001 0.0004 -0.0001 0.0000
H9 2.253 -3.246 -0.138 2.253 -3.246 -0.138 0.0001 -0.0003 0.0000 0.0000
H10 2.901 -2.321 -3.273 2.901 -2.321 -3.273 -0.0001 0.0001 0.0003 0.0000
H11 -0.198 -3.132 -2.401 -0.198 -3.132 -2.401 -0.0001 -0.0001 -0.0001 0.0000
H12 0.200 1.515 -2.665 0.200 1.515 -2.665 0.0007 -0.0003 0.0002 0.0000
H13 4.425 0.972 1.225 4.425 0.972 1.225 0.0000 0.0000 0.0000 0.0000
H14 3.199 3.858 0.086 3.199 3.858 0.086 0.0001 -0.0002 0.0000 0.0000
H15 4.825 1.804 -1.975 4.825 1.804 -1.975 0.0001 -0.0001 0.0001 0.0000
H16 -0.079 -0.041 2.630 0.018 -0.156 2.828 0.0475 -0.0558 0.0965 0.0151
H17 -1.045 2.782 1.667 -1.045 2.782 1.667 -0.0007 0.0010 -0.0016 0.0000
H18 -3.335 -2.382 0.432 -3.335 -2.382 0.432 0.0000 -0.0003 0.0001 0.0000

Sum of the work: 0.0151 hartree. Energy above the relaxed shape: 0.0132 hartree

# N[C@H]1C[C@H]1/C=C/Br

atom x y z x0 y0 z0 Fx Fy Fz work
N1 -3.136 -1.315 1.390 -3.136 -1.326 1.507 0.0049 0.0302 0.0625 0.0035
C2 -0.404 -2.011 1.612 -0.496 -1.955 1.584 -0.0910 0.0302 0.0247 0.0047
C3 0.529 -2.814 -0.707 0.661 -2.842 -0.833 0.0792 -0.0864 -0.0795 0.0114
C4 1.223 -0.255 0.209 1.305 -0.243 0.174 0.0706 0.0231 0.0137 0.0028
C5 0.298 1.949 -1.165 0.333 2.011 -1.135 0.0475 0.0183 0.0191 0.0017
C6 1.576 4.090 -1.500 1.700 4.104 -1.392 0.0635 -0.0162 0.0422 0.0061
Br7 0.447 6.912 -3.099 0.461 7.002 -3.054 -0.0119 0.0194 -0.0146 0.0005
H8 -4.214 -2.920 1.589 -4.207 -2.893 1.701 0.0060 0.0114 0.0043 0.0004
H9 -3.483 -0.052 3.072 -3.595 -0.128 2.924 0.0011 -0.0417 -0.0519 0.0054
H10 0.170 -2.713 3.379 0.260 -2.768 3.308 0.0117 -0.0115 0.0159 0.0003
H11 -0.471 -3.043 -2.538 -0.582 -2.900 -2.451 -0.0055 0.0086 0.0242 0.0020
H12 2.112 -4.397 -0.721 2.106 -4.277 -0.767 -0.0302 0.0377 0.0039 0.0023
H13 3.258 -0.017 1.067 3.160 -0.038 1.007 -0.0424 -0.0050 -0.0205 0.0027
H14 -1.426 1.980 -1.946 -1.565 1.918 -1.885 -0.0660 -0.0114 -0.0254 0.0042
H15 3.563 4.381 -0.611 3.599 4.334 -0.684 -0.0376 -0.0067 -0.0186 0.0002

Sum of the work: 0.0480 hartree. Energy above the relaxed shape: 0.0492 hartree

# CC(C)(C)c1ccc(S)s1

atom x y z x0 y0 z0 Fx Fy Fz work
C1 1.000 -1.615 3.502 1.027 -1.595 3.500 0.0203 -0.0146 -0.0250 0.0002
C2 -0.628 0.265 2.002 -0.577 0.264 1.965 0.0233 -0.0029 -0.0092 0.0008
C3 -3.372 -0.368 2.386 -3.379 -0.320 2.383 -0.0261 0.0304 0.0101 0.0008
C4 0.034 2.965 2.876 -0.028 2.950 2.868 -0.0441 0.0022 -0.0167 0.0014
C5 0.070 0.000 -0.761 0.071 0.022 -0.805 0.0001 0.0069 -0.0145 0.0004
C6 1.261 1.714 -2.314 1.296 1.703 -2.346 0.0028 -0.0255 -0.0254 0.0006
C7 1.728 0.814 -4.869 1.656 0.800 -4.848 -0.0315 -0.0352 0.0384 0.0018
C8 0.734 -1.633 -5.188 0.703 -1.576 -5.197 0.0162 0.0433 0.0069 0.0010
S9 0.563 -3.253 -8.002 0.600 -3.298 -8.025 0.0103 -0.0187 -0.0093 0.0007
S10 -0.666 -2.671 -2.490 -0.678 -2.687 -2.465 -0.0045 -0.0078 0.0118 0.0002
H11 3.058 -1.256 3.194 3.033 -1.220 3.230 -0.0159 0.0003 0.0040 0.0003
H12 0.584 -1.538 5.456 0.590 -1.415 5.506 -0.0035 0.0039 0.0224 0.0008
H13 0.702 -3.610 2.903 0.656 -3.539 2.930 -0.0020 0.0137 0.0008 0.0005
H14 -3.840 -0.086 4.421 -3.846 -0.126 4.381 0.0012 -0.0071 -0.0127 0.0004
H15 -4.620 0.993 1.323 -4.568 0.971 1.305 0.0125 -0.0142 0.0081 0.0004
H16 -3.849 -2.264 1.791 -3.835 -2.244 1.806 0.0002 -0.0043 0.0009 0.0000
H17 1.990 3.344 2.706 1.970 3.410 2.681 0.0195 0.0049 -0.0042 0.0000
H18 -0.507 3.159 4.823 -0.535 3.120 4.858 -0.0012 0.0010 0.0114 0.0002
H19 -1.137 4.397 1.787 -1.124 4.332 1.805 0.0173 -0.0158 0.0108 0.0007
H20 1.857 3.513 -1.725 1.930 3.534 -1.713 0.0061 0.0196 0.0085 0.0005
H21 2.604 1.819 -6.340 2.575 1.845 -6.340 0.0096 0.0112 -0.0139 0.0000
H22 2.434 -4.979 -7.522 2.461 -4.926 -7.484 -0.0103 0.0087 -0.0033 0.0000

Sum of the work: 0.0117 hartree. Energy above the relaxed shape: 0.0118 hartree

# CBC(F)F

atom x y z x0 y0 z0 Fx Fy Fz work
C1 0.546 -0.075 2.571 0.487 -0.068 2.591 -0.0311 0.0423 0.0238 0.0013
B2 -0.011 1.221 0.014 -0.069 1.202 0.025 0.0018 -0.0030 0.0050 0.0000
C3 -0.360 -0.447 -2.409 -0.474 -0.432 -2.473 -0.0339 0.0147 -0.0413 0.0034
F4 1.350 0.167 -4.259 1.389 0.239 -4.161 0.0185 0.0029 0.0017 0.0005
F5 -0.156 -2.925 -1.989 -0.232 -2.976 -2.079 0.0032 -0.0218 0.0046 0.0002
H6 1.520 -1.781 2.406 1.485 -1.857 2.420 0.0178 -0.0265 -0.0003 0.0007
H7 -1.401 -0.585 3.345 -1.385 -0.539 3.365 0.0185 0.0049 -0.0089 0.0002
H8 1.356 1.251 4.015 1.399 1.155 3.967 -0.0049 -0.0162 -0.0134 0.0010
H9 -0.331 3.389 -0.338 -0.314 3.423 -0.231 0.0002 0.0076 0.0033 0.0003
H10 -2.174 -0.120 -3.523 -2.285 -0.149 -3.423 0.0100 -0.0049 0.0255 0.0008

Sum of the work: 0.0084 hartree. Energy above the relaxed shape: 0.0085 hartree

# CN(C)C[C@H](Cl)N=O

atom x y z x0 y0 z0 Fx Fy Fz work
C1 0.222 -1.804 -2.520 0.222 -1.804 -2.520 -0.0027 0.0074 0.0011 0.0000
N2 0.853 -0.881 -0.012 0.853 -0.881 -0.012 0.0056 0.0112 0.0142 0.0000
C3 3.566 -1.011 0.390 3.566 -1.011 0.390 0.0012 -0.0032 -0.0007 0.0000
C4 0.009 1.737 0.511 -0.068 1.671 0.383 -0.0553 -0.0442 -0.0962 0.0097
C5 -2.858 1.623 1.011 -2.858 1.623 1.011 0.0138 0.0066 0.0112 0.0000
Cl6 -4.008 4.731 1.467 -4.008 4.731 1.467 -0.0021 0.0010 0.0003 0.0000
N7 -3.167 0.334 3.522 -3.167 0.334 3.522 -0.0021 0.0003 -0.0011 0.0000
O8 -4.647 -1.386 3.432 -4.647 -1.386 3.432 -0.0003 -0.0008 0.0005 0.0000
H9 1.111 -0.665 -4.015 1.111 -0.665 -4.015 0.0000 0.0000 -0.0004 0.0000
H10 -1.814 -1.779 -2.811 -1.814 -1.779 -2.811 0.0005 -0.0001 -0.0001 0.0000
H11 0.862 -3.747 -2.711 0.862 -3.747 -2.711 0.0005 -0.0001 0.0011 0.0000
H12 4.012 -0.423 2.309 4.012 -0.423 2.309 0.0003 -0.0003 -0.0001 0.0000
H13 4.197 -2.953 0.138 4.197 -2.953 0.138 0.0007 0.0002 0.0002 0.0000
H14 4.620 0.194 -0.939 4.620 0.194 -0.939 0.0001 -0.0001 0.0001 0.0000
H15 0.908 2.498 1.997 0.908 2.498 1.997 0.0328 0.0256 0.0543 0.0000
H16 0.245 2.913 -1.253 0.245 2.913 -1.253 0.0026 -0.0033 0.0175 0.0000
H17 -4.041 0.686 -0.382 -4.041 0.686 -0.382 0.0044 -0.0002 -0.0019 0.0000

Sum of the work: 0.0097 hartree. Energy above the relaxed shape: 0.0093 hartree